Molecules relaxed and distorted, calculated positions (Å). Atoms in the order of the SMILES, hydrogens last

# CC(=O)CN=[N+]=[N-]

Relaxed:
atom x y z
C1 0.165 1.337 -1.273
C2 0.137 -0.012 -0.607
O3 0.637 -0.999 -1.090
C4 -0.549 -0.061 0.753
N5 -0.771 -1.405 1.259
N6 0.261 -2.062 1.442
N7 1.113 -2.769 1.677
H8 0.755 1.284 -2.182
H9 -0.851 1.649 -1.512
H10 0.585 2.084 -0.599
H11 0.046 0.544 1.449
H12 -1.527 0.410 0.682

2.986 eV higher:
atom x y z
C1 0.164 1.325 -1.215
C2 0.086 0.031 -0.645
O3 0.463 -1.028 -1.173
C4 -0.576 -0.033 0.819
N5 -0.900 -1.435 1.289
N6 0.177 -1.966 1.325
N7 1.204 -2.809 1.623
H8 0.791 1.331 -2.301
H9 -0.823 1.663 -1.608
H10 0.620 1.856 -0.539
H11 0.104 0.450 1.548
H12 -1.564 0.411 0.735

# C(=C\c1ccncc1)/CCc1ccccc1

Relaxed:
atom x y z
C1 0.028 -0.638 0.965
C2 0.158 0.065 2.095
C3 -0.456 1.370 2.361
C4 -0.468 1.880 3.659
C5 -1.063 3.111 3.909
N6 -1.635 3.864 2.969
C7 -1.612 3.376 1.723
C8 -1.046 2.161 1.373
C9 0.674 -1.962 0.720
C10 1.651 -1.925 -0.466
C11 0.976 -1.539 -1.754
C12 1.130 -0.264 -2.295
C13 0.467 0.103 -3.463
C14 -0.365 -0.806 -4.105
C15 -0.525 -2.084 -3.577
C16 0.141 -2.444 -2.411
H17 -0.574 -0.242 0.154
H18 0.744 -0.354 2.907
H19 -0.023 1.321 4.471
H20 -1.081 3.511 4.915
H21 -2.073 3.996 0.965
H22 -1.058 1.847 0.339
H23 -0.098 -2.706 0.507
H24 1.201 -2.288 1.618
H25 2.453 -1.219 -0.247
H26 2.106 -2.912 -0.573
H27 1.775 0.449 -1.796
H28 0.602 1.095 -3.868
H29 -0.880 -0.525 -5.013
H30 -1.164 -2.799 -4.075
H31 0.015 -3.441 -2.008

0.447 eV higher:
atom x y z
C1 0.025 -0.618 0.992
C2 0.146 0.077 2.092
C3 -0.468 1.378 2.364
C4 -0.466 1.862 3.666
C5 -1.038 3.125 3.894
N6 -1.580 3.871 2.996
C7 -1.604 3.387 1.731
C8 -1.069 2.178 1.360
C9 0.686 -1.994 0.721
C10 1.669 -1.912 -0.498
C11 0.970 -1.556 -1.749
C12 1.144 -0.283 -2.306
C13 0.508 0.122 -3.465
C14 -0.358 -0.795 -4.107
C15 -0.499 -2.047 -3.563
C16 0.131 -2.465 -2.406
H17 -0.570 -0.251 0.148
H18 0.760 -0.355 2.917
H19 -0.006 1.320 4.445
H20 -1.070 3.533 4.951
H21 -2.070 4.010 0.986
H22 -1.074 1.821 0.343
H23 -0.083 -2.719 0.519
H24 1.194 -2.303 1.616
H25 2.419 -1.186 -0.240
H26 2.078 -2.947 -0.557
H27 1.756 0.459 -1.795
H28 0.593 1.083 -3.894
H29 -0.888 -0.545 -5.005
H30 -1.165 -2.814 -4.076
H31 0.007 -3.464 -1.990

# Cc1ccc(C(CO)CO)cc1

1.186 eV higher:
atom x y z
C1 3.579 -1.780 -0.180
C2 2.162 -1.200 -0.140
C3 1.386 -1.546 0.979
C4 0.099 -1.117 1.121
C5 -0.502 -0.247 0.052
C6 -1.816 0.379 0.280
C7 -2.592 0.685 -1.020
O8 -2.038 1.796 -1.744
C9 -1.862 1.522 1.223
O10 -0.975 2.625 0.755
C11 0.385 0.046 -1.025
C12 1.699 -0.386 -1.071
H13 4.232 -1.096 0.354
H14 3.901 -1.880 -1.278
H15 3.661 -2.764 0.274
H16 1.743 -2.115 1.731
H17 -0.555 -1.308 1.998
H18 -2.473 -0.414 0.715
H19 -3.622 0.830 -0.812
H20 -2.606 -0.203 -1.753
H21 -1.762 2.431 -1.112
H22 -1.428 1.219 2.214
H23 -2.870 1.941 1.376
H24 -0.119 2.234 0.657
H25 -0.028 0.646 -1.741
H26 2.321 -0.150 -2.010

Relaxed:
atom x y z
C1 3.587 -1.784 -0.192
C2 2.184 -1.256 -0.099
C3 1.371 -1.565 0.992
C4 0.083 -1.056 1.088
C5 -0.444 -0.224 0.096
C6 -1.840 0.331 0.269
C7 -2.579 0.672 -1.024
O8 -2.060 1.785 -1.732
C9 -1.817 1.524 1.229
O10 -1.028 2.604 0.739
C11 0.367 0.083 -0.998
C12 1.658 -0.431 -1.089
H13 4.289 -1.109 0.301
H14 3.900 -1.886 -1.230
H15 3.674 -2.757 0.290
H16 1.746 -2.218 1.770
H17 -0.531 -1.319 1.941
H18 -2.440 -0.441 0.762
H19 -3.632 0.847 -0.774
H20 -2.538 -0.177 -1.706
H21 -1.789 2.440 -1.080
H22 -1.452 1.205 2.209
H23 -2.821 1.926 1.353
H24 -0.132 2.273 0.618
H25 -0.019 0.714 -1.785
H26 2.266 -0.185 -1.951